Conformers, computed (isolated molecules, atoms numbered as in the SMILES, hydrogens last, ±0.004 eV):

O=C(N[C@H]1CCCCCN1)[C@@H]1C[C@@]23CSCC[C@H]2CCC[C@@H]3N1:

conformer,shape,relative energy (eV)
1,O1-C2-N3-C4 4°; C2-N3-C4-C5 158°; O1-C2-C11-C12 -63°; hydrogen bond N3-H···N23 2.17 Å,0.000
2,O1-C2-N3-C4 6°; C2-N3-C4-C5 157°; O1-C2-C11-C12 -61°; hydrogen bond N3-H···N23 2.17 Å,0.001
3,O1-C2-N3-C4 -14°; C2-N3-C4-C5 79°; O1-C2-C11-C12 103°; hydrogen bond N23-H···O1 2.18 Å,0.031
4,O1-C2-N3-C4 -1°; C2-N3-C4-C5 97°; O1-C2-C11-C12 104°; hydrogen bond N23-H···O1 2.17 Å,0.146
5,O1-C2-N3-C4 -8°; C2-N3-C4-C5 167°; O1-C2-C11-C12 -29°,0.159

O=C(N[C@H]1CCCCCN1)[C@H]1CCC[C@@H]2CC[C@@H]3COC[C@H]3[C@H]21:

conformer,shape,relative energy (eV)
1,O1-C2-N3-C4 -2°; C2-N3-C4-C5 80°; O1-C2-C11-C12 -94°,0.000
2,O1-C2-N3-C4 -4°; C2-N3-C4-C5 86°; O1-C2-C11-C12 -83°,0.002
3,O1-C2-N3-C4 4°; C2-N3-C4-C5 82°; O1-C2-C11-C12 -96°,0.047
4,O1-C2-N3-C4 -11°; C2-N3-C4-C5 77°; O1-C2-C11-C12 -75°,0.081
5,O1-C2-N3-C4 -2°; C2-N3-C4-C5 -63°; O1-C2-C11-C12 -93°,0.126

O=C(N[C@H]1CCCCCN1)[C@H]1CCC[C@@H]2CC[C@@H]3COC[C@H]3[C@@H]21:

conformer,shape,relative energy (eV)
1,O1-C2-N3-C4 5°; C2-N3-C4-C5 95°; O1-C2-C11-C12 -118°; C2 on C11 axial; C16 on C15 equatorial; C22 on C23 axial; C14 on C15 axial; C19 on C18 equatorial; C21 on C22 equatorial; C11 on C23 equatorial,0.000
2,O1-C2-N3-C4 -9°; C2-N3-C4-C5 75°; O1-C2-C11-C12 -57°; C2 on C11 axial; C16 on C15 equatorial; C22 on C23 axial; C14 on C15 axial; C19 on C18 equatorial; C21 on C22 equatorial; C11 on C23 equatorial,0.063
3,O1-C2-N3-C4 -12°; C2-N3-C4-C5 75°; O1-C2-C11-C12 -128°; C2 on C11 axial; C16 on C15 equatorial; C22 on C23 axial; C14 on C15 axial; C19 on C18 equatorial; C21 on C22 equatorial; C11 on C23 equatorial,0.083
4,O1-C2-N3-C4 -163°; C2-N3-C4-C5 80°; O1-C2-C11-C12 -103°; C2 on C11 axial; C16 on C15 equatorial; C22 on C23 axial; C14 on C15 axial; C19 on C18 equatorial; C21 on C22 equatorial; C11 on C23 equatorial,0.103
5,O1-C2-N3-C4 5°; C2-N3-C4-C5 -69°; O1-C2-C11-C12 -37°; C2 on C11 axial; C16 on C15 equatorial; C22 on C23 axial; C14 on C15 axial; C19 on C18 equatorial; C21 on C22 equatorial; C11 on C23 equatorial; hydrogen bond N10-H···O1 2.26 Å,0.103

O=C(N[C@H]1CCCCCN1)[C@@H]1CCC[C@H]2CC[C@H]3COC[C@@H]3[C@H]21:

conformer,shape,relative energy (eV)
1,O1-C2-N3-C4 -2°; C2-N3-C4-C5 171°; O1-C2-C11-C12 -8°; C2 on C11 axial; C16 on C15 equatorial; C22 on C23 axial; C14 on C15 axial; C19 on C18 equatorial; C21 on C22 equatorial; C11 on C23 equatorial,0.000
2,O1-C2-N3-C4 -11°; C2-N3-C4-C5 75°; O1-C2-C11-C12 -4°; C2 on C11 axial; C16 on C15 equatorial; C22 on C23 axial; C14 on C15 axial; C19 on C18 equatorial; C21 on C22 equatorial; C11 on C23 equatorial,0.021
3,O1-C2-N3-C4 -8°; C2-N3-C4-C5 73°; O1-C2-C11-C12 25°; C2 on C11 axial; C16 on C15 equatorial; C22 on C23 axial; C14 on C15 axial; C19 on C18 equatorial; C21 on C22 equatorial; C11 on C23 equatorial,0.029
4,O1-C2-N3-C4 6°; C2-N3-C4-C5 167°; O1-C2-C11-C12 -123°,0.030
5,O1-C2-N3-C4 4°; C2-N3-C4-C5 78°; O1-C2-C11-C12 131°; C2 on C11 axial; C16 on C15 equatorial; C22 on C23 axial; C14 on C15 axial; C19 on C18 equatorial; C21 on C22 equatorial; C11 on C23 equatorial,0.037

O=C(N[C@H]1CCCCCN1)[C@@H]1CCC[C@@H]2CC[C@H]3COC[C@H]3[C@H]21:

conformer,shape,relative energy (eV)
1,O1-C2-N3-C4 10°; C2-N3-C4-C5 -73°; O1-C2-C11-C12 62°,0.000
2,O1-C2-N3-C4 1°; C2-N3-C4-C5 78°; O1-C2-C11-C12 71°,0.005
3,O1-C2-N3-C4 -11°; C2-N3-C4-C5 72°; O1-C2-C11-C12 64°,0.051
4,O1-C2-N3-C4 -3°; C2-N3-C4-C5 172°; O1-C2-C11-C12 -135°,0.053
5,O1-C2-N3-C4 -3°; C2-N3-C4-C5 175°; O1-C2-C11-C12 177°; hydrogen bond N10-H···O1 2.28 Å,0.080

O=C(N[C@H]1CCCCCN1)[C@H]1CCCS[C@H]2CN[C@H]21:

conformer,shape,relative energy (eV)
1,O1-C2-N3-C4 -8°; C2-N3-C4-C5 175°; O1-C2-C11-C12 -41°,0.000
2,O1-C2-N3-C4 -5°; C2-N3-C4-C5 173°; O1-C2-C11-C12 100°; hydrogen bond N3-H···N18 2.09 Å,0.084
3,O1-C2-N3-C4 -1°; C2-N3-C4-C5 89°; O1-C2-C11-C12 -46°,0.126
4,O1-C2-N3-C4 10°; C2-N3-C4-C5 89°; O1-C2-C11-C12 133°,0.218
5,O1-C2-N3-C4 -9°; C2-N3-C4-C5 78°; O1-C2-C11-C12 -51°,0.260